Electron affinities of radicals, calculated (isolated molecules, 298.15 K, ±0.02 eV):

radical	anion	electron affinity (eV)
[C]#CC1CC(O)C(=O)O1	[C-]#CC1CC(O)C(=O)O1	3.700
C#CC1C[C](O)C(=O)O1	C#CC1C[C-](O)C(=O)O1	1.492
C#CC1CC([O])C(=O)O1	C#CC1CC([O-])C(=O)O1	2.841
CN1CCC([NH])CC1=O	CN1CCC([NH-])CC1=O	1.300
CN1CCC(N)[CH]C1=O	CN1CCC(N)[CH-]C1=O	1.641
CSc1nc(C[O])co1	CSc1nc(C[O-])co1	2.218
[NH]C(=O)Nc1cccs1	[NH-]C(=O)Nc1cccs1	3.007
NC(=O)[N]c1cccs1	NC(=O)[N-]c1cccs1	2.317
N#Cc1cnc([O])cn1	N#Cc1cnc([O-])cn1	3.846
[NH]CC(=O)Cl	[NH-]CC(=O)Cl	1.661
N[CH]C(=O)Cl	N[CH-]C(=O)Cl	1.753
CC(C)CS[CH]C#N	CC(C)CS[CH-]C#N	1.800
N#Cc1csc([O])n1	N#Cc1csc([O-])n1	3.444
[O]Cc1cc(O)no1	[O-]Cc1cc(O)no1	2.510
[O]c1cc(CO)on1	[O-]c1cc(CO)on1	2.869
[CH2]C(=O)C(C)=C=O	[CH2-]C(=O)C(C)=C=O	1.999